## Conformers of O=C[C@@H]1CC[C@@H](NC(=O)[C@@H]2CCCNC2)[C@H](OC(F)(F)F)C1 (computed, gas phase, atoms numbered as in the SMILES, hydrogens last, machine-learned potential, ±0.4 kJ/mol)

| conformer | shape | energy above the lowest (kJ/mol) |
| --- | --- | --- |
| 1 | O1-C2-C3-C4 120°; C5-C6-N7-C8 65°; C6-N7-C8-O9 -8°; N7-C8-C10-C11 -155°; C6-C16-O17-C18 132° | 0.0 |
| 2 | O1-C2-C3-C4 122°; C5-C6-N7-C8 -82°; C6-N7-C8-O9 9°; N7-C8-C10-C11 -164°; C6-C16-O17-C18 128° | 1.2 |
| 3 | O1-C2-C3-C4 -119°; C5-C6-N7-C8 -80°; C6-N7-C8-O9 6°; N7-C8-C10-C11 -25°; C6-C16-O17-C18 128° | 3.8 |
| 4 | O1-C2-C3-C4 119°; C5-C6-N7-C8 -77°; C6-N7-C8-O9 10°; N7-C8-C10-C11 65°; C6-C16-O17-C18 131° | 4.3 |
| 5 | O1-C2-C3-C4 114°; C5-C6-N7-C8 60°; C6-N7-C8-O9 -6°; N7-C8-C10-C11 -123°; C6-C16-O17-C18 -49° | 6.5 |